Isomers (calculated, gas phase, 298.15 K):

C15H19FO (±0.3 kcal/mol)

| isomer | ΔH relative to the lowest isomer listed (kcal/mol) |
| --- | --- |
| C=C[C@@H](CF)C[C@H](C=C)c1ccc(OC)cc1 | 0.0 |
| C=C[C@@H](CF)C[C@@H](C=C)c1ccc(OC)cc1 | 1.4 |

C8H9B2NO2 (±0.6 kcal/mol)

| isomer | ΔH relative to the lowest isomer listed (kcal/mol) |
| --- | --- |
| N#Cc1ccc(BCB(O)O)cc1 | 0.0 |
| N#Cc1ccc(CBB(O)O)cc1 | 23.9 |

C13H22F3O3PS (±0.3 kcal/mol)

| isomer | ΔH relative to the lowest isomer listed (kcal/mol) |
| --- | --- |
| CO[C@@H]1C[C@@]2(P(C)C)C[C@@](S)(C(F)F)[C@@H](OC)[C@@H]2O[C@H]1F | 0.0 |
| CO[C@@H]1C[C@]2(P(C)C)C[C@@](S)(C(F)F)[C@@H](OC)[C@H]2O[C@H]1F | 1.4 |
| CO[C@@H]1C[C@@]2(P(C)C)C[C@](S)(C(F)F)[C@@H](OC)[C@@H]2O[C@@H]1F | 2.6 |
| CO[C@@H]1[C@@H]2O[C@H](F)[C@H](OC)C[C@@]2(P(C)C)C[C@]1(S)C(F)F | 5.0 |

C8H9F2NO (±0.5 kcal/mol)

| isomer | ΔH relative to the lowest isomer listed (kcal/mol) |
| --- | --- |
| CC(=O)Cc1ccc(C(F)F)[nH]1 | 0.0 |
| N#CC[C@@H]1CC[C@@H](C(F)F)C1=O | 0.1 |
| CNc1cccc(O)c1C(F)F | 0.7 |
| O[C@@H](CC(F)F)c1ccncc1 | 1.3 |
| OCCc1ccnc(C(F)F)c1 | 3.4 |
| FC(F)COCc1ccncc1 | 15.1 |
| COCc1ncccc1C(F)F | 15.2 |
| Cc1cc(NO)cc(C(F)F)c1 | 31.7 |

C16H18N2O3 (±0.3 kcal/mol)

| isomer | ΔH relative to the lowest isomer listed (kcal/mol) |
| --- | --- |
| O=[N+]([O-])[C@@H]1CCCC[C@H]1[C@H](O)c1cccc2cnccc12 | 0.0 |
| O=[N+]([O-])[C@@H]1CCCC[C@H]1[C@@H](O)c1cccc2cnccc12 | 2.1 |
| O=[N+]([O-])[C@@H]1CCCC[C@@H]1[C@H](O)c1cccc2cnccc12 | 2.8 |
| O=[N+]([O-])[C@@H]1CCCC[C@@H]1[C@@H](O)c1cccc2cnccc12 | 2.9 |

C6H7NO3 (±0.5 kcal/mol)

| isomer | ΔH relative to the lowest isomer listed (kcal/mol) |
| --- | --- |
| CO[C@@H]1C[C@@H](C#N)C(=O)O1 | 0.0 |
| O=C(O)COc1cc[nH]c1 | 0.1 |
| CC(=O)Nc1cocc1O | 1.1 |
| CC(=O)c1cc(CO)on1 | 28.9 |
| C=C[C@@H](OC#N)C(=O)OC | 32.1 |
| O=C[C@@H]1CCC=C1[N+](=O)[O-] | 70.3 |
| O=[N+]([O-])C1=C[C@@H]([C@H]2CO2)C1 | 117.2 |

C11H14N2O2 (±0.7 kcal/mol)

| isomer | ΔH relative to the lowest isomer listed (kcal/mol) |
| --- | --- |
| CN(Cc1ccccc1)C(=O)CC(N)=O | 0.0 |
| CN(CC(N)=O)C(=O)Cc1ccccc1 | 0.2 |
| CC(=O)CN(C)C(=O)Cc1ccncc1 | 19.5 |
| NCCC(=O)C(=O)Cc1ccc(N)cc1 | 23.9 |
| CC(=O)N/C=C\OCc1ccc(N)cc1 | 26.4 |
| CN(C)CC(=O)C(=O)Cc1ccncc1 | 43.7 |
| CN(Cc1ccncc1)C(=O)C[C@@H]1CO1 | 49.6 |
| C=C[C@@H](N/C=C\NC(C)=O)c1ccco1 | 55.5 |

CH5NO2SSi (±0.3 kcal/mol)

| isomer | ΔH relative to the lowest isomer listed (kcal/mol) |
| --- | --- |
| O=C(O)N([SiH3])S | 0.0 |
| O=[N+]([O-])[SiH2]CS | 67.9 |